Proton affinities (calculated, isolated molecules, 298.15 K, from a machine-learned potential, ±2 kJ/mol):

FC=C=Cc1ccncc1:

ion formed,atom,proton affinity (kJ/mol)
FC=C=Cc1cc[nH+]cc1,N,937.5

N#CC=C=CC(F)F:

ion formed,atom,proton affinity (kJ/mol)
[NH+]#CC=C=CC(F)F,N,780.2

N#CC=C=CC1CCC1:

ion formed,atom,proton affinity (kJ/mol)
[NH+]#CC=C=CC1CCC1,N,821.0

N#CC=C=Cc1ccc(N)cc1:

ion formed,atom,proton affinity (kJ/mol)
N#CC=C=Cc1ccc([NH3+])cc1,N,861.5
[NH+]#CC=C=Cc1ccc(N)cc1,N,833.3

N#CCC=C=CC1CCC1:

ion formed,atom,proton affinity (kJ/mol)
[NH+]#CCC=C=CC1CCC1,N,807.2

N#Cc1ccc(C=C=CCF)cc1:

ion formed,atom,proton affinity (kJ/mol)
[NH+]#Cc1ccc(C=C=CCF)cc1,N,826.2

N#Cc1ccc(C=C=CF)cc1:

ion formed,atom,proton affinity (kJ/mol)
[NH+]#Cc1ccc(C=C=CF)cc1,N,815.4

NCC=C=CC(F)(F)F:

ion formed,atom,proton affinity (kJ/mol)
[NH3+]CC=C=CC(F)(F)F,N,892.7

NCC=C=CC=O:

ion formed,atom,proton affinity (kJ/mol)
[NH3+]CC=C=CC=O,N,922.7
NCC=C=CC=[OH+],O,828.0

NCC=C=CCCl:

ion formed,atom,proton affinity (kJ/mol)
[NH3+]CC=C=CCCl,N,927.4